## Calculated conformers (gas phase, atoms numbered as in the SMILES, hydrogens last, machine-learned potential, ±0.4 kJ/mol)

### C=C[C@H](C)O/C=C\CCl

conformer,shape,ΔE (kJ/mol)
1,C1-C2-C3-C4 113°; C2-C3-O5-C6 -76°; C3-O5-C6-C7 165°; C6-C7-C8-Cl9 -103°,0.0
2,C1-C2-C3-C4 -119°; C2-C3-O5-C6 -68°; C3-O5-C6-C7 170°; C6-C7-C8-Cl9 -113°,1.3
3,C1-C2-C3-C4 -118°; C2-C3-O5-C6 -68°; C3-O5-C6-C7 178°; C6-C7-C8-Cl9 -110°,1.4
4,C1-C2-C3-C4 -120°; C2-C3-O5-C6 -69°; C3-O5-C6-C7 -169°; C6-C7-C8-Cl9 110°,1.6
5,C1-C2-C3-C4 113°; C2-C3-O5-C6 -75°; C3-O5-C6-C7 178°; C6-C7-C8-Cl9 111°,2.2

### C[C@H](c1cccc(/C=N/O)c1)N1CC[C@H](O)[C@H]1Br

conformer,shape,ΔE (kJ/mol)
1,C1-C2-C3-C4 107°; C6-C7-C8-N9 179°; C8-N9-O10-H27 180°; C1-C2-N12-C13 -176°; C14-C15-O16-H34 -59°,0.0
2,C1-C2-C3-C4 104°; C6-C7-C8-N9 0°; C8-N9-O10-H27 -180°; C1-C2-N12-C13 -176°; C14-C15-O16-H34 -59°,1.2
3,C1-C2-C3-C4 -68°; C6-C7-C8-N9 -1°; C8-N9-O10-H27 -180°; C1-C2-N12-C13 -177°; C14-C15-O16-H34 -59°,1.5
4,C1-C2-C3-C4 -75°; C6-C7-C8-N9 -2°; C8-N9-O10-H27 179°; C1-C2-N12-C13 -176°; C14-C15-O16-H34 170°,5.7

### O=C1N[C@H](c2cccs2)[C@@H]1CCO

conformer,shape,ΔE (kJ/mol)
1,N3-C4-C5-C6 161°; C4-C10-C11-C12 -172°; C10-C11-C12-O13 74°; C11-C12-O13-H24 -58°; hydrogen bond O13-H···O1 1.95 Å,0.0
2,N3-C4-C5-C6 -18°; C4-C10-C11-C12 -170°; C10-C11-C12-O13 74°; C11-C12-O13-H24 -59°; hydrogen bond O13-H···O1 1.95 Å,0.2
3,N3-C4-C5-C6 -16°; C4-C10-C11-C12 -174°; C10-C11-C12-O13 -65°; C11-C12-O13-H24 170°,10.2
4,N3-C4-C5-C6 160°; C4-C10-C11-C12 83°; C10-C11-C12-O13 59°; C11-C12-O13-H24 66°,10.8

### CC(=O)/C=C/CC=O

conformer,shape,ΔE (kJ/mol)
1,C1-C2-C4-C5 0°; C4-C5-C6-C7 -129°; C5-C6-C7-O8 -4°,0.0
2,C1-C2-C4-C5 -1°; C4-C5-C6-C7 -110°; C5-C6-C7-O8 -109°,2.9
3,C1-C2-C4-C5 0°; C4-C5-C6-C7 120°; C5-C6-C7-O8 -130°,4.8
4,C1-C2-C4-C5 -175°; C4-C5-C6-C7 -125°; C5-C6-C7-O8 1°,4.9
5,C1-C2-C4-C5 -179°; C4-C5-C6-C7 -106°; C5-C6-C7-O8 -120°,5.4

16
CC(=O)/C=C/CC=O conformer 1, 0.0 kJ/mol
C -2.5065 -0.3475 -0.3522
C -1.4118 -1.0195 -1.1408
O -1.6604 -1.8800 -1.9638
C -0.0050 -0.6232 -0.9052
C 0.3786 0.3058 -0.0255
C 1.8021 0.6869 0.2046
C 2.1949 0.6700 1.6608
O 1.4309 0.4463 2.5659
H -3.4574 -0.7918 -0.6269
H -2.5275 0.7207 -0.5675
H -2.3386 -0.4656 0.7178
H 0.7188 -1.1584 -1.5084
H -0.3580 0.8181 0.5800
H 2.4862 0.0391 -0.3476
H 1.9969 1.7045 -0.1538
H 3.2567 0.8946 1.8626

16
CC(=O)/C=C/CC=O conformer 2, 2.9 kJ/mol
C -0.6666 -2.2664 -0.9402
C 0.7062 -1.8473 -0.4798
O 1.6208 -2.6448 -0.4059
C 0.9456 -0.4328 -0.1088
C 0.0213 0.5313 -0.1689
C 0.2653 1.9555 0.2285
C -0.5011 2.2575 1.4977
O -1.4758 2.9645 1.5423
H -0.6493 -3.3271 -1.1670
H -0.9605 -1.7068 -1.8278
H -1.4065 -2.0694 -0.1649
H 1.9575 -0.2178 0.2137
H -0.9849 0.2947 -0.4959
H 1.3291 2.1106 0.4142
H -0.0783 2.6422 -0.5437
H -0.1229 1.7560 2.4064

16
CC(=O)/C=C/CC=O conformer 3, 4.8 kJ/mol
C 0.1848 -2.4438 -0.7117
C -0.5519 -1.9226 0.4969
O -1.0437 -2.6792 1.3115
C -0.6826 -0.4602 0.6907
C -0.1874 0.4593 -0.1434
C -0.3242 1.9340 0.0693
C 1.0276 2.6001 0.1751
O 1.3370 3.3579 1.0580
H 0.2064 -3.5274 -0.6659
H 1.2031 -2.0577 -0.7402
H -0.3163 -2.1278 -1.6266
H -1.2289 -0.1696 1.5798
H 0.3596 0.1433 -1.0252
H -0.8236 2.3785 -0.7986
H -0.9037 2.1642 0.9603
H 1.7439 2.3511 -0.6300

16
CC(=O)/C=C/CC=O conformer 4, 4.9 kJ/mol
C 2.4472 -1.1317 -1.3628
C 1.3456 -1.2179 -0.3403
O 1.3395 -2.0644 0.5293
C 0.2602 -0.2049 -0.4585
C -0.7123 -0.1282 0.4521
C -1.8394 0.8444 0.3942
C -1.9753 1.6879 1.6378
O -1.2457 1.6137 2.5936
H 2.9181 -0.1492 -1.3186
H 3.1844 -1.9063 -1.1802
H 2.0301 -1.2444 -2.3644
H 0.2916 0.4755 -1.3019
H -0.6819 -0.8165 1.2884
H -1.7519 1.5177 -0.4622
H -2.7938 0.3207 0.2687
H -2.8165 2.4037 1.6248

### CS/C=C(/O)CCC(=O)O

conformer,shape,ΔE (kJ/mol)
1,C1-S2-C3-C4 -121°; C3-C4-O5-H15 167°; C3-C4-C6-C7 -103°; C4-C6-C7-C8 -74°; C6-C7-C8-O9 5°; hydrogen bond O5-H···O9 1.86 Å,0.0
2,C1-S2-C3-C4 114°; C3-C4-O5-H15 176°; C3-C4-C6-C7 -113°; C4-C6-C7-C8 -79°; C6-C7-C8-O9 12°; hydrogen bond O5-H···O9 1.83 Å,2.1
3,C1-S2-C3-C4 117°; C3-C4-O5-H15 -2°; C3-C4-C6-C7 104°; C4-C6-C7-C8 176°; C6-C7-C8-O9 -4°,10.6
4,C1-S2-C3-C4 116°; C3-C4-O5-H15 -167°; C3-C4-C6-C7 102°; C4-C6-C7-C8 75°; C6-C7-C8-O9 -5°; hydrogen bond O5-H···O9 1.86 Å,18.7

### CO[C@H]1CC[C@H](O)[C@H](/N=N/[C@@]23CCCSCC[C@@H]2NCC3)C1

conformer,shape,ΔE (kJ/mol)
1,C1-O2-C3-C4 171°; C5-C6-O7-H32 -168°; C6-C8-N9-N10 139°; N9-N10-C11-C12 92°; O2 on C3 axial; O7 on C6 axial; N9 on C8 equatorial; hydrogen bond O7-H···N9 2.26 Å,0.0
2,C1-O2-C3-C4 70°; C5-C6-O7-H32 -167°; C6-C8-N9-N10 130°; N9-N10-C11-C12 88°; O2 on C3 axial; O7 on C6 axial; N9 on C8 equatorial; hydrogen bond O7-H···N9 2.26 Å,0.7
3,C1-O2-C3-C4 68°; C5-C6-O7-H32 175°; C6-C8-N9-N10 -133°; N9-N10-C11-C12 -45°; O2 on C3 axial; O7 on C6 axial; N9 on C8 equatorial,1.8
4,C1-O2-C3-C4 70°; C5-C6-O7-H32 -160°; C6-C8-N9-N10 -52°; N9-N10-C11-C12 142°; O2 on C3 axial; O7 on C6 axial; N9 on C8 equatorial; hydrogen bond O7-H···N10 1.95 Å,4.6
5,C1-O2-C3-C4 69°; C5-C6-O7-H32 -167°; C6-C8-N9-N10 135°; N9-N10-C11-C12 77°; O2 on C3 axial; O7 on C6 axial; N9 on C8 equatorial; hydrogen bond O7-H···N9 2.26 Å,6.6